Computed conformers (isolated molecules, atoms numbered as in the SMILES, hydrogens last, from a machine-learned potential, ±0.4 kJ/mol)

**CSc1cccc(C(=O)Nc2cccc(Sc3ccnnc3)c2)c1**

conformer	shape	energy above the lowest (kJ/mol)
1	C1-S2-C3-C4 178°; C6-C7-C8-O9 -156°; C7-C8-N10-C11 180°; C8-N10-C11-C12 9°; C14-C15-S16-C17 -88°	0.0
2	C1-S2-C3-C4 178°; C6-C7-C8-O9 -156°; C7-C8-N10-C11 -179°; C8-N10-C11-C12 0°; C14-C15-S16-C17 -94°	2.1
3	C1-S2-C3-C4 177°; C6-C7-C8-O9 -155°; C7-C8-N10-C11 -179°; C8-N10-C11-C12 -172°; C14-C15-S16-C17 -108°	2.9
4	C1-S2-C3-C4 -4°; C6-C7-C8-O9 24°; C7-C8-N10-C11 -179°; C8-N10-C11-C12 5°; C14-C15-S16-C17 89°	4.5
5	C1-S2-C3-C4 2°; C6-C7-C8-O9 -155°; C7-C8-N10-C11 -178°; C8-N10-C11-C12 175°; C14-C15-S16-C17 -103°	4.9

**CSc1cccc(C(=O)Nc2coc(NN)n2)c1**

conformer	shape	energy above the lowest (kJ/mol)
1	C1-S2-C3-C4 180°; C6-C7-C8-O9 -157°; C7-C8-N10-C11 180°; C8-N10-C11-C12 3°; O13-C14-N15-N16 -165°	0.0
2	C1-S2-C3-C4 1°; C6-C7-C8-O9 -21°; C7-C8-N10-C11 -179°; C8-N10-C11-C12 -2°; O13-C14-N15-N16 -165°	2.8
3	C1-S2-C3-C4 1°; C6-C7-C8-O9 -160°; C7-C8-N10-C11 180°; C8-N10-C11-C12 1°; O13-C14-N15-N16 165°	3.1
4	C1-S2-C3-C4 -177°; C6-C7-C8-O9 161°; C7-C8-N10-C11 -179°; C8-N10-C11-C12 -1°; O13-C14-N15-N16 -34°	15.7

**CSc1cccc(C(=O)O[C@H](F)[C@H](C(N)=O)[C@H](C)OCN)c1N**

conformer	shape	energy above the lowest (kJ/mol)
1	C1-S2-C3-C4 -105°; C6-C7-C8-O9 8°; C7-C8-O10-C11 -176°; C8-O10-C11-F12 -92°; O10-C11-C13-C14 63°; hydrogen bond N23-H···O16 2.09 Å	0.0
2	C1-S2-C3-C4 -105°; C6-C7-C8-O9 -170°; C7-C8-O10-C11 -172°; C8-O10-C11-F12 -84°; O10-C11-C13-C14 -57°; hydrogen bond N15-H···O19 2.05 Å; hydrogen bond N23-H···O9 1.95 Å	6.3
3	C1-S2-C3-C4 -104°; C6-C7-C8-O9 -178°; C7-C8-O10-C11 177°; C8-O10-C11-F12 -154°; O10-C11-C13-C14 178°; hydrogen bond N15-H···O19 1.97 Å; hydrogen bond N23-H···O9 1.93 Å	10.1
4	C1-S2-C3-C4 104°; C6-C7-C8-O9 -4°; C7-C8-O10-C11 179°; C8-O10-C11-F12 -112°; O10-C11-C13-C14 60°; hydrogen bond N15-H···O19 1.99 Å	14.9
5	C1-S2-C3-C4 105°; C6-C7-C8-O9 176°; C7-C8-O10-C11 180°; C8-O10-C11-F12 -84°; O10-C11-C13-C14 -63°; hydrogen bond N23-H···O9 1.93 Å	17.2

**CSc1cccc(C(=O)O[C@H](F)[C@@H](C(N)=O)[C@H](C)OCN)c1N**

conformer	shape	energy above the lowest (kJ/mol)
1	C1-S2-C3-C4 -104°; C6-C7-C8-O9 -171°; C7-C8-O10-C11 -177°; C8-O10-C11-F12 -138°; O10-C11-C13-C14 171°; hydrogen bond N23-H···O9 1.93 Å	0.0
2	C1-S2-C3-C4 103°; C6-C7-C8-O9 -169°; C7-C8-O10-C11 -172°; C8-O10-C11-F12 -85°; O10-C11-C13-C14 -72°; hydrogen bond N15-H···N21 2.16 Å; hydrogen bond N23-H···O9 1.94 Å	9.8
3	C1-S2-C3-C4 -104°; C6-C7-C8-O9 179°; C7-C8-O10-C11 179°; C8-O10-C11-F12 -156°; O10-C11-C13-C14 79°; hydrogen bond N23-H···O9 1.94 Å	14.3
4	C1-S2-C3-C4 -103°; C6-C7-C8-O9 176°; C7-C8-O10-C11 172°; C8-O10-C11-F12 -85°; O10-C11-C13-C14 52°; hydrogen bond N15-H···O19 2.13 Å; hydrogen bond N23-H···O9 1.95 Å	14.3
5	C1-S2-C3-C4 -105°; C6-C7-C8-O9 -173°; C7-C8-O10-C11 -180°; C8-O10-C11-F12 -87°; O10-C11-C13-C14 -85°; hydrogen bond N23-H···O9 1.94 Å	20.0